# Conformers (calculated, gas phase, atoms numbered as in the SMILES, hydrogens last, ±0.4 kJ/mol)

## N/C=C/C=C\C=C/[SiH3]

| conformer | shape | energy above the lowest (kJ/mol) |
| --- | --- | --- |
| 1 | H9-N1-C2-C3 18°; C2-C3-C4-C5 -180°; C4-C5-C6-C7 -178° | 0.00 |
| 2 | H9-N1-C2-C3 -19°; C2-C3-C4-C5 -174°; C4-C5-C6-C7 49° | 9.52 |
| 3 | H9-N1-C2-C3 17°; C2-C3-C4-C5 -175°; C4-C5-C6-C7 49° | 10.37 |
| 4 | H9-N1-C2-C3 -148°; C2-C3-C4-C5 36°; C4-C5-C6-C7 -169° | 13.21 |
| 5 | H9-N1-C2-C3 157°; C2-C3-C4-C5 37°; C4-C5-C6-C7 -169° | 14.67 |

## N/C=C/C=C\C=C\[SiH3]

| conformer | shape | energy above the lowest (kJ/mol) |
| --- | --- | --- |
| 1 | H9-N1-C2-C3 19°; C2-C3-C4-C5 -180°; C4-C5-C6-C7 -180° | 0.00 |
| 2 | H9-N1-C2-C3 18°; C2-C3-C4-C5 -177°; C4-C5-C6-C7 36° | 13.72 |
| 3 | H9-N1-C2-C3 153°; C2-C3-C4-C5 178°; C4-C5-C6-C7 -38° | 13.83 |
| 4 | H9-N1-C2-C3 157°; C2-C3-C4-C5 37°; C4-C5-C6-C7 -171° | 14.91 |

## C[C@@]12SNC[C@@H]1C[C@@H](CN)[C@@]2(F)CO

| conformer | shape | energy above the lowest (kJ/mol) |
| --- | --- | --- |
| 1 | C7-C8-C9-N10 46°; C8-C9-N10-H27 159°; C8-C11-C13-O14 58°; C11-C13-O14-H31 -79°; hydrogen bond O14-H···N10 1.96 Å | 0.00 |
| 2 | C7-C8-C9-N10 -169°; C8-C9-N10-H27 -51°; C8-C11-C13-O14 62°; C11-C13-O14-H31 -179° | 2.55 |
| 3 | C7-C8-C9-N10 -174°; C8-C9-N10-H27 51°; C8-C11-C13-O14 -71°; C11-C13-O14-H31 -67° | 4.13 |
| 4 | C7-C8-C9-N10 172°; C8-C9-N10-H27 47°; C8-C11-C13-O14 -170°; C11-C13-O14-H31 57° | 5.34 |
| 5 | C7-C8-C9-N10 -171°; C8-C9-N10-H27 175°; C8-C11-C13-O14 62°; C11-C13-O14-H31 -74°; hydrogen bond O14-H···N10 1.86 Å | 9.26 |

## C[C@@]12SNC[C@@H]1C[C@H](CN)[C@@]2(F)CO

| conformer | shape | energy above the lowest (kJ/mol) |
| --- | --- | --- |
| 1 | C7-C8-C9-N10 -51°; C8-C9-N10-H27 -52°; C8-C11-C13-O14 175°; C11-C13-O14-H31 47° | 0.00 |
| 2 | C7-C8-C9-N10 -51°; C8-C9-N10-H27 -67°; C8-C11-C13-O14 -69°; C11-C13-O14-H31 -61° | 2.56 |
| 3 | C7-C8-C9-N10 167°; C8-C9-N10-H27 -71°; C8-C11-C13-O14 172°; C11-C13-O14-H31 59° | 3.38 |
| 4 | C7-C8-C9-N10 -49°; C8-C9-N10-H27 175°; C8-C11-C13-O14 174°; C11-C13-O14-H31 53° | 6.84 |
| 5 | C7-C8-C9-N10 164°; C8-C9-N10-H27 -53°; C8-C11-C13-O14 171°; C11-C13-O14-H31 56° | 10.01 |

## CC(=O)[C@@H]1CCC=C1[Si](C)(C)C

| conformer | shape | energy above the lowest (kJ/mol) |
| --- | --- | --- |
| 1 | C1-C2-C4-C5 43°; C7-C8-Si9-C10 16° | 0.00 |
| 2 | C1-C2-C4-C5 -67°; C7-C8-Si9-C10 32° | 2.94 |
| 3 | C1-C2-C4-C5 -93°; C7-C8-Si9-C10 111° | 4.06 |
| 4 | C1-C2-C4-C5 -146°; C7-C8-Si9-C10 19° | 4.76 |

## C=C(C)c1ccon1

| conformer | shape | energy above the lowest (kJ/mol) |
| --- | --- | --- |
| 1 | C1-C2-C4-C5 0° | 0.00 |
| 2 | C1-C2-C4-C5 180° | 7.90 |